Computed bond dissociation enthalpy by substituent (gas phase, 298.15 K, ±0.6 kcal/mol):

substituent	molecule	product	bond dissociation enthalpy (kcal/mol)
dimethylamino	CN(C)c1cccc(NCCc2ccccc2)c1	CN(C)c1c[c]cc(NCCc2ccccc2)c1 + [H]	112.0
ethyl	CCc1cccc(NCCc2ccccc2)c1	CCc1c[c]cc(NCCc2ccccc2)c1 + [H]	112.2
methoxy	COc1cccc(NCCc2ccccc2)c1	COc1c[c]cc(NCCc2ccccc2)c1 + [H]	112.2
carbamoyl	NC(=O)c1cccc(NCCc2ccccc2)c1	NC(=O)c1c[c]cc(NCCc2ccccc2)c1 + [H]	112.3
vinyl	C=Cc1cccc(NCCc2ccccc2)c1	C=Cc1c[c]cc(NCCc2ccccc2)c1 + [H]	112.4

substituent	molecule	product	bond dissociation enthalpy (kcal/mol)
4-methoxyphenyl	COc1ccc(CC(CO)CO)cc1	[CH2]c1ccc(OC)cc1 + OC[CH]CO	78.3
ethynyl	C#CCC(CO)CO	C#C[CH2] + OC[CH]CO	79.9
methoxy	COCC(CO)CO	[CH2]OC + OC[CH]CO	88.4
chloromethyl	OCC(CO)CCCl	OC[CH]CO + [CH2]CCl	89.2
benzyl	OCC(CO)CCc1ccccc1	OC[CH]CO + [CH2]Cc1ccccc1	90.2

substituent	molecule	product	bond dissociation enthalpy (kcal/mol)
methoxymethyl	C=CC(COC)OC(=O)CCC#N	C=CC([O])COC + N#CCC[C]=O	100.6
hydroxy	C=CC(O)OC(=O)CCC#N	C=CC([O])O + N#CCC[C]=O	100.8
H	C=CCOC(=O)CCC#N	C=CC[O] + N#CCC[C]=O	101.2
cyclobutyl	C=CC(OC(=O)CCC#N)C1CCC1	C=CC([O])C1CCC1 + N#CCC[C]=O	101.2
ethyl	C=CC(CC)OC(=O)CCC#N	C=CC([O])CC + N#CCC[C]=O	102.0